Proton affinities of COC(=O)C1C2C=CC=CC21, computed (isolated molecules, 298.15 K, machine-learned potential, ±0.5 kcal/mol):

ion formed: atom, proton affinity (kcal/mol)
COC(=[OH+])C1C2C=CC=CC21: O, 207.4